Calculated isomers (isolated molecules, 298.15 K, machine-learned potential, ±0.012 eV):

C5H8FNO2S

isomer	relative enthalpy (eV)
C[S@](=O)C[C@@](O)(C#N)CF	1.876
NC(=O)CC(=O)SCCF	0.000

C14H20OSi

isomer	relative enthalpy (eV)
C[Si](C)(C)/C=C\C(=O)CCc1ccccc1	0.021
C[Si](C)(C)/C=C/C(=O)CCc1ccccc1	0.000

C10H16F3NO3

isomer	relative enthalpy (eV)
OC[C@]12CCCC[C@@H]1N[C@@H](OC(F)(F)F)OC2	0.000
OC[C@]12CCCC[C@H]1N[C@@H](OC(F)(F)F)OC2	0.058
OC[C@]12CCCC[C@H]1N[C@H](OC(F)(F)F)OC2	0.100
OC[C@]12CCCC[C@@H]1N[C@H](OC(F)(F)F)OC2	0.156